# Calculated effects of one substituent (isolated molecules, 298.15 K, ±0.02 eV)

## Bond dissociation enthalpy

substituent: molecule, product, bond dissociation enthalpy (eV)
isopropenyl: C=C(C)CCC(Br)Cc1ccccc1, C=C(C)[CH]CC(Br)Cc1ccccc1 + [H], 3.797
methylthio: CSCCC(Br)Cc1ccccc1, CS[CH]CC(Br)Cc1ccccc1 + [H], 4.015
carbamoyl: NC(=O)CCC(Br)Cc1ccccc1, NC(=O)[CH]CC(Br)Cc1ccccc1 + [H], 4.124
methoxy: COCCC(Br)Cc1ccccc1, CO[CH]CC(Br)Cc1ccccc1 + [H], 4.132
methyl: CCCC(Br)Cc1ccccc1, C[CH]CC(Br)Cc1ccccc1 + [H], 4.292
bromo: BrCCC(Br)Cc1ccccc1, Br[CH]CC(Br)Cc1ccccc1 + [H], 4.301
H: CCC(Br)Cc1ccccc1, [CH2]CC(Br)Cc1ccccc1 + [H], 4.404

## Deprotonation enthalpy

substituent: molecule, product, deprotonation enthalpy (eV)
nitro: CC(C)N1CC([N+](=O)[O-])CC1=O, CC(C)N1C[C-]([N+](=O)[O-])CC1=O, 14.933
formyl: CC(C)N1CC(C=O)CC1=O, CC(C)N1C[C-](C=O)CC1=O, 15.376
acetyl: CC(=O)C1CC(=O)N(C(C)C)C1, CC(=O)[C-]1CC(=O)N(C(C)C)C1, 15.470
carboxy: CC(C)N1CC(C(=O)O)CC1=O, CC(C)N1C[C-](C(=O)O)CC1=O, 15.525
methylsulfonyl: CC(C)N1CC(S(C)(=O)=O)CC1=O, CC(C)N1C[C-](S(C)(=O)=O)CC1=O, 15.604
methoxycarbonyl: COC(=O)C1CC(=O)N(C(C)C)C1, COC(=O)[C-]1CC(=O)N(C(C)C)C1, 15.660
carbamoyl: CC(C)N1CC(C(N)=O)CC1=O, CC(C)N1C[C-](C(N)=O)CC1=O, 15.788
cyano: CC(C)N1CC(C#N)CC1=O, CC(C)N1C[C-](C#N)CC1=O, 15.813

## Proton affinity

substituent: molecule, product, proton affinity (eV)
nitro: O=[N+]([O-])C1C=CNC=C1, O=[N+]([O-])C1C=C[NH2+]C=C1, 8.397
trifluoromethyl: FC(F)(F)C1C=CNC=C1, FC(F)(F)C1C=C[NH2+]C=C1, 8.598
hydroxy: OC1C=CNC=C1, OC1C=C[NH2+]C=C1, 8.657
mercapto: SC1C=CNC=C1, SC1C=C[NH2+]C=C1, 8.772
dimethylamino: CN(C)C1C=CNC=C1, CN(C)C1C=C[NH2+]C=C1, 9.018
2-furyl: C1=CC(c2ccco2)C=CN1, C1=CC(c2ccco2)C=C[NH2+]1, 9.138
hydroxymethyl: OCC1C=CNC=C1, OCC1C=C[NH2+]C=C1, 9.258
benzyl: C1=CC(Cc2ccccc2)C=CN1, C1=CC(Cc2ccccc2)C=C[NH2+]1, 9.355